Geometry and vibrations of Cc1ccc(C[C@@H](F)C(C)(C)C)cc1, C13H19F, computed (isolated molecules, Å, at the energy minimum)

Harmonic vibrations (cm^-1): 10, 23, 45, 58, 78, 163, 190, 217, 237, 260, 277, 287, 308, 339, 346, 371, 390, 414, 436, 469, 502, 551, 560, 651, 725, 753, 790, 829, 852, 856, 871, 942, 955, 956, 964, 965, 983, 1006, 1030, 1042, 1042, 1065, 1065, 1108, 1132, 1203, 1211, 1233, 1240, 1247, 1263, 1302, 1324, 1330, 1351, 1377, 1401, 1403, 1405, 1417, 1433, 1445, 1476, 1488, 1494, 1496, 1497, 1502, 1513, 1515, 1529, 1556, 1623, 1666, 3029, 3032, 3032, 3037, 3038, 3058, 3101, 3104, 3104, 3106, 3110, 3117, 3119, 3127, 3132, 3160, 3170, 3178, 3194
Zero-point energy: 7.873 eV
Entropy at 298.15 K (vibrations below 60 cm^-1 counted as 60): 512.2 J/(mol K)
Rotational constants (GHz): 1.796, 0.302, 0.286

33
Cc1ccc(C[C@@H](F)C(C)(C)C)cc1 C13H19F
H -3.9296 1.8545 -3.6052
H 2.0233 -2.7294 -0.0830
C -1.4382 1.6770 -0.1097
C -2.4459 2.1371 -0.9488
C 2.5435 -0.3679 2.3967
C 2.1500 -2.3650 0.9380
H -0.0411 0.3868 1.8434
H 4.5204 -1.1257 0.6363
C -3.0313 -0.1146 -1.4944
H -0.3143 -1.2321 1.2095
H -3.6541 -0.8241 -2.0244
H 3.4344 -0.8037 2.8502
H 1.2673 -2.6423 1.5133
H -5.1641 1.0654 -2.6316
H 3.9386 0.4906 0.2184
C -3.2556 1.2508 -1.6580
C -2.0245 -0.5772 -0.6544
H -1.8744 -1.6435 -0.5373
H -0.8176 2.3837 0.4241
C -4.3206 1.7524 -2.5920
H -4.6886 2.7282 -2.2804
C -1.2116 0.3103 0.0484
H 1.6867 -0.6555 3.0063
H 1.1701 -0.5478 -0.7751
H 3.0034 -2.8847 1.3740
C -0.1024 -0.2009 0.9268
C 3.6946 -0.5691 0.1925
H 3.6044 -0.8728 -0.8517
C 2.4029 -0.8581 0.9577
F 1.5856 1.2060 0.0942
C 1.2531 -0.1473 0.2398
H -2.6072 3.2026 -1.0527
H 2.6427 0.7166 2.4287